## Computed bond strengths (isolated molecules, 298.15 K, some bonds left out, machine-learned potential, ±0.02 eV)

### COC(C)(OC)c1ccc(C(F)(F)F)cc1

bond,radicals formed,bond dissociation enthalpy (eV)
C-F,COC(C)(OC)c1ccc([C](F)F)cc1 + [F] (fluorine atom),5.176
C-H,COC(C)(OC)c1c[c]c(C(F)(F)F)cc1 + [H] (hydrogen atom),4.941
C-H,COC(C)(OC)c1[c]cc(C(F)(F)F)cc1 + [H] (hydrogen atom),4.929
C-C,COC(C)(OC)c1cc[c]cc1 + F[C](F)F,4.813
C-H,[CH2]C(OC)(OC)c1ccc(C(F)(F)F)cc1 + [H] (hydrogen atom),4.464
C-C,CO[C](C)OC + FC(F)(F)c1cc[c]cc1,4.375
C-H,[CH2]OC(C)(OC)c1ccc(C(F)(F)F)cc1 + [H] (hydrogen atom),4.189
C-O,[CH3] (methyl radical) + COC(C)([O])c1ccc(C(F)(F)F)cc1,3.657
C-O,C[O] (methoxy radical) + CO[C](C)c1ccc(C(F)(F)F)cc1,3.438
C-C,CO[C](OC)c1ccc(C(F)(F)F)cc1 + [CH3] (methyl radical),3.433

### COC(C)(OC)c1ccc(C)cc1

bond,radicals formed,bond dissociation enthalpy (eV)
C-H,COC(C)(OC)c1[c]cc(C)cc1 + [H] (hydrogen atom),4.891
C-H,COC(C)(OC)c1c[c]c(C)cc1 + [H] (hydrogen atom),4.870
C-C,COC(C)(OC)c1cc[c]cc1 + [CH3] (methyl radical),4.480
C-H,[CH2]C(OC)(OC)c1ccc(C)cc1 + [H] (hydrogen atom),4.460
C-C,CO[C](C)OC + Cc1cc[c]cc1,4.356
C-H,[CH2]OC(C)(OC)c1ccc(C)cc1 + [H] (hydrogen atom),4.212
C-H,[CH2]c1ccc(C(C)(OC)OC)cc1 + [H] (hydrogen atom),3.875
C-O,[CH3] (methyl radical) + COC(C)([O])c1ccc(C)cc1,3.626
C-O,C[O] (methoxy radical) + CO[C](C)c1ccc(C)cc1,3.489
C-C,CO[C](OC)c1ccc(C)cc1 + [CH3] (methyl radical),3.479

### COC(C)(S)OC

bond,radicals formed,bond dissociation enthalpy (eV)
C-H,[CH2]C(S)(OC)OC + [H] (hydrogen atom),4.402
C-H,[CH2]OC(C)(S)OC + [H] (hydrogen atom),4.203
S-H,COC(C)([S])OC + [H] (hydrogen atom),3.873
C-C,CO[C](S)OC + [CH3] (methyl radical),3.732
C-O,C[O] (methoxy radical) + CO[C](C)S,3.697
C-S,CO[C](C)OC + [SH] (sulfanyl radical),3.086

### COC(C=O)(CN(C)C)OC

bond,radicals formed,bond dissociation enthalpy (eV)
C-H,[CH2]OC(C=O)(CN(C)C)OC + [H] (hydrogen atom),4.167
C-H,[CH2]N(C)CC(C=O)(OC)OC + [H] (hydrogen atom),4.115
C-H,COC([C]=O)(CN(C)C)OC + [H] (hydrogen atom),3.920
C-H,COC([CH]N(C)C)(C=O)OC + [H] (hydrogen atom),3.871
C-N,[CH2]C(C=O)(OC)OC + C[N]C,3.411
C-N,C[N]CC(C=O)(OC)OC + [CH3] (methyl radical),3.363
C-C,CO[C](CN(C)C)OC + [CH]=O (formyl radical),3.318
C-O,C[O] (methoxy radical) + CO[C](C=O)CN(C)C,3.125
C-C,CO[C](C=O)OC + [CH2]N(C)C,2.715

### COC(C=O)(C[Si](C)(C)C)OC

bond,radicals formed,bond dissociation enthalpy (eV)
C-H,[CH2][Si](C)(C)CC(C=O)(OC)OC + [H] (hydrogen atom),4.377
C-H,COC([CH][Si](C)(C)C)(C=O)OC + [H] (hydrogen atom),4.228
C-H,[CH2]OC(C=O)(C[Si](C)(C)C)OC + [H] (hydrogen atom),4.226
C-Si,COC(C=O)(C[Si](C)C)OC + [CH3] (methyl radical),4.030
C-Si,[CH2]C(C=O)(OC)OC + C[Si](C)C,3.965
C-H,COC([C]=O)(C[Si](C)(C)C)OC + [H] (hydrogen atom),3.849
C-C,CO[C](C[Si](C)(C)C)OC + [CH]=O (formyl radical),3.305
C-O,C[O] (methoxy radical) + CO[C](C=O)C[Si](C)(C)C,3.050
C-C,CO[C](C=O)OC + [CH2][Si](C)(C)C,3.043

### COC(CBr)(OC)S(C)(=O)=O

bond,radicals formed,bond dissociation enthalpy (eV)
C-H,[CH2]S(=O)(=O)C(CBr)(OC)OC + [H] (hydrogen atom),4.515
C-H,COC([CH]Br)(OC)S(C)(=O)=O + [H] (hydrogen atom),4.272
C-H,[CH2]OC(CBr)(OC)S(C)(=O)=O + [H] (hydrogen atom),4.251
C-C,CO[C](OC)S(C)(=O)=O + [CH2]Br,3.599
C-O,C[O] (methoxy radical) + CO[C](CBr)S(C)(=O)=O,3.456
C-Br,[CH2]C(OC)(OC)S(C)(=O)=O + [Br] (bromine atom),2.989

### COC(CBr)(OC)[N+](=O)[O-]

bond,radicals formed,bond dissociation enthalpy (eV)
C-H,COC([CH]Br)(OC)[N+](=O)[O-] + [H] (hydrogen atom),4.331
C-H,[CH2]OC(CBr)(OC)[N+](=O)[O-] + [H] (hydrogen atom),4.326
C-C,CO[C](OC)[N+](=O)[O-] + [CH2]Br,3.659
C-O,C[O] (methoxy radical) + CO[C](CBr)[N+](=O)[O-],3.593
C-Br,[CH2]C(OC)(OC)[N+](=O)[O-] + [Br] (bromine atom),3.037

### COC(CC#N)(Cc1ccc(C#N)cc1)OC

bond,radicals formed,bond dissociation enthalpy (eV)
C-C,COC(CC#N)(Cc1cc[c]cc1)OC + [C]#N,5.808
C-C,[CH2]C(Cc1ccc(C#N)cc1)(OC)OC + [C]#N,5.283
C-H,COC(CC#N)(Cc1c[c]c(C#N)cc1)OC + [H] (hydrogen atom),4.955
C-H,COC(CC#N)(Cc1[c]cc(C#N)cc1)OC + [H] (hydrogen atom),4.934
C-C,[CH2]C(CC#N)(OC)OC + N#Cc1cc[c]cc1,4.575
C-H,[CH2]OC(CC#N)(Cc1ccc(C#N)cc1)OC + [H] (hydrogen atom),4.195
C-H,COC([CH]C#N)(Cc1ccc(C#N)cc1)OC + [H] (hydrogen atom),4.134
C-O,C[O] (methoxy radical) + CO[C](CC#N)Cc1ccc(C#N)cc1,3.902
C-H,COC([CH]c1ccc(C#N)cc1)(CC#N)OC + [H] (hydrogen atom),3.888
C-O,[CH3] (methyl radical) + COC([O])(CC#N)Cc1ccc(C#N)cc1,3.663
C-C,CO[C](Cc1ccc(C#N)cc1)OC + [CH2]C#N,3.514
C-C,CO[C](CC#N)OC + [CH2]c1ccc(C#N)cc1,3.316